Conformers (calculated, isolated molecules, atoms numbered as in the SMILES, hydrogens last, from a machine-learned potential, ±0.1 kcal/mol)

CN(C)c1ccc2cccc(N)c2c1

| conformer | shape | energy above the lowest (kcal/mol) |
| --- | --- | --- |
| 1 | C1-N2-C4-C5 -175°; C10-C11-N12-H26 -16° | 0.00 |
| 2 | C1-N2-C4-C5 173°; C10-C11-N12-H26 141° | 0.14 |
| 3 | C1-N2-C4-C5 28°; C10-C11-N12-H26 -15° | 0.20 |

CN(C)c1ccc2cccc(O)c2c1

| conformer | shape | energy above the lowest (kcal/mol) |
| --- | --- | --- |
| 1 | C1-N2-C4-C5 -169°; C10-C11-O12-H26 0° | 0.00 |
| 2 | C1-N2-C4-C5 -52°; C10-C11-O12-H26 -175° | 1.21 |
| 3 | C1-N2-C4-C5 170°; C10-C11-O12-H26 179° | 1.40 |

CN(C)c1ccc2cccc(S)c2c1

| conformer | shape | energy above the lowest (kcal/mol) |
| --- | --- | --- |
| 1 | C1-N2-C4-C5 -176°; C10-C11-S12-H26 -127° | 0.00 |
| 2 | C1-N2-C4-C5 170°; C10-C11-S12-H26 -128° | 0.05 |

CN(C)c1cccc2ccc(C(=O)O)cc12

| conformer | shape | energy above the lowest (kcal/mol) |
| --- | --- | --- |
| 1 | C1-N2-C4-C5 110°; C10-C11-C12-O13 0°; C11-C12-O14-H28 -180° | 0.00 |
| 2 | C1-N2-C4-C5 -111°; C10-C11-C12-O13 178°; C11-C12-O14-H28 180° | 0.21 |
| 3 | C1-N2-C4-C5 -112°; C10-C11-C12-O13 -1°; C11-C12-O14-H28 -180° | 4.62 |
| 4 | C1-N2-C4-C5 -111°; C10-C11-C12-O13 180°; C11-C12-O14-H28 180° | 4.72 |
| 5 | C1-N2-C4-C5 -21°; C10-C11-C12-O13 -20°; C11-C12-O14-H28 -7° | 5.37 |

CN(C)c1cccc2ccc(C(F)(F)F)cc12

| conformer | shape | energy above the lowest (kcal/mol) |
| --- | --- | --- |
| 1 | C1-N2-C4-C5 -20°; C10-C11-C12-F13 58° | 0.00 |
| 2 | C1-N2-C4-C5 109°; C10-C11-C12-F13 -167° | 0.06 |
| 3 | C1-N2-C4-C5 -111°; C10-C11-C12-F13 175° | 4.75 |

CN(C)c1cccc2ccc(C(N)=O)cc12

| conformer | shape | energy above the lowest (kcal/mol) |
| --- | --- | --- |
| 1 | C1-N2-C4-C5 -20°; C10-C11-C12-N13 163°; C11-C12-N13-H28 -171° | 0.00 |
| 2 | C1-N2-C4-C5 107°; C10-C11-C12-N13 -164°; C11-C12-N13-H28 21° | 0.37 |
| 3 | C1-N2-C4-C5 111°; C10-C11-C12-N13 20°; C11-C12-N13-H28 171° | 0.46 |
| 4 | C1-N2-C4-C5 110°; C10-C11-C12-N13 -14°; C11-C12-N13-H28 -171° | 0.75 |
| 5 | C1-N2-C4-C5 -60°; C10-C11-C12-N13 -163°; C11-C12-N13-H28 19° | 2.05 |